Calculated bond strengths (gas phase, 298.15 K, ±2 kJ/mol):

**CC(C)CNC(=O)Cc1ccccc1**

| bond | radicals formed | bond dissociation enthalpy (kJ/mol) |
| --- | --- | --- |
| C-H | CC(C)CNC(=O)Cc1cc[c]cc1 + hydrogen atom, [H] | 473 |
| C-H | CC(C)CNC(=O)Cc1[c]cccc1 + hydrogen atom, [H] | 472 |
| C-H | CC(C)CNC(=O)Cc1c[c]ccc1 + hydrogen atom, [H] | 472 |
| N-H | CC(C)C[N]C(=O)Cc1ccccc1 + hydrogen atom, [H] | 451 |
| C-H | [CH2]C(C)CNC(=O)Cc1ccccc1 + hydrogen atom, [H] | 426 |
| C-C | [CH2]C(=O)NCC(C)C + phenyl radical, [c]1ccccc1 | 421 |
| C-N | CC(C)C[NH] + O=[C]Cc1ccccc1 | 412 |
| C-N | [CH2]C(C)C + [NH]C(=O)Cc1ccccc1 | 411 |
| C-H | C[C](C)CNC(=O)Cc1ccccc1 + hydrogen atom, [H] | 409 |
| C-H | CC(C)[CH]NC(=O)Cc1ccccc1 + hydrogen atom, [H] | 392 |
| C-C | methyl radical, [CH3] + C[CH]CNC(=O)Cc1ccccc1 | 374 |
| C-H | CC(C)CNC(=O)[CH]c1ccccc1 + hydrogen atom, [H] | 374 |
| C-C | isopropyl radical, C[CH]C + [CH2]NC(=O)Cc1ccccc1 | 345 |
| C-C | CC(C)CN[C]=O + benzyl radical, [CH2]c1ccccc1 | 321 |

**N#CCCC(N)C(N)=O**

| bond | radicals formed | bond dissociation enthalpy (kJ/mol) |
| --- | --- | --- |
| C-C | [C]#N + [CH2]CC(N)C(N)=O | 507 |
| N-H | N#CCCC(N)C([NH])=O + hydrogen atom, [H] | 476 |
| N-H | N#CCCC([NH])C(N)=O + hydrogen atom, [H] | 423 |
| C-H | N#CC[CH]C(N)C(N)=O + hydrogen atom, [H] | 421 |
| C-N | N#CCCC(N)[C]=O + amino radical, [NH2] | 420 |
| C-H | N#C[CH]CC(N)C(N)=O + hydrogen atom, [H] | 387 |
| C-C | [CH2]C#N + [CH2]C(N)C(N)=O | 354 |
| C-H | N#CCC[C](N)C(N)=O + hydrogen atom, [H] | 353 |
| C-N | N#CCC[CH]C(N)=O + amino radical, [NH2] | 347 |
| C-C | N#CCC[CH]N + N[C]=O | 344 |
| C-C | [CH2]CC#N + N[CH]C(N)=O | 315 |

**CC(=O)NC(C)CO**

| bond | radicals formed | bond dissociation enthalpy (kJ/mol) |
| --- | --- | --- |
| N-H | CC(=O)[N]C(C)CO + hydrogen atom, [H] | 448 |
| O-H | CC(=O)NC(C)C[O] + hydrogen atom, [H] | 442 |
| C-H | [CH2]C(CO)NC(C)=O + hydrogen atom, [H] | 428 |
| C-H | [CH2]C(=O)NC(C)CO + hydrogen atom, [H] | 413 |
| C-N | CC([NH])=O + C[CH]CO | 409 |
| C-N | acetyl radical, C[C]=O + CC([NH])CO | 404 |
| C-O | [CH2]C(C)NC(C)=O + hydroxyl radical, [OH] | 403 |
| C-H | C[C](CO)NC(C)=O + hydrogen atom, [H] | 389 |
| C-H | CC(=O)NC(C)[CH]O + hydrogen atom, [H] | 388 |
| C-C | methyl radical, [CH3] + CC(CO)N[C]=O | 373 |
| C-C | CC(=O)N[CH]CO + methyl radical, [CH3] | 353 |
| C-C | C[CH]NC(C)=O + [CH2]O | 345 |

**CC(C)(C)CCCCO**

| bond | radicals formed | bond dissociation enthalpy (kJ/mol) |
| --- | --- | --- |
| O-H | CC(C)(C)CCCC[O] + hydrogen atom, [H] | 438 |
| C-H | [CH2]C(C)(C)CCCCO + hydrogen atom, [H] | 428 |
| C-H | CC(C)(C)CC[CH]CO + hydrogen atom, [H] | 416 |
| C-H | CC(C)(C)[CH]CCCO + hydrogen atom, [H] | 415 |
| C-H | CC(C)(C)C[CH]CCO + hydrogen atom, [H] | 409 |
| C-H | CC(C)(C)CCC[CH]O + hydrogen atom, [H] | 397 |
| C-O | [CH2]CCCC(C)(C)C + hydroxyl radical, [OH] | 393 |
| C-C | [CH2]C(C)(C)C + [CH2]CCO | 371 |
| C-C | [CH2]CC(C)(C)C + [CH2]CO | 370 |
| C-C | methyl radical, [CH3] + C[C](C)CCCCO | 363 |
| C-C | [CH2]CCC(C)(C)C + [CH2]O | 361 |
| C-C | tert-butyl radical, C[C](C)C + [CH2]CCCO | 359 |